Distorted molecules: calculated positions (Å) and forces (meV/Å, ±9); atoms in the order of the SMILES, hydrogens last

**Nc1ccc(/C=C/C=C\C=C\OC(F)(F)F)cc1**

Energy above the relaxed shape: 381 meV

30
positions, forces
N 1.292 4.865 -3.378 20 -61 19
C 0.677 3.718 -2.880 280 372 -140
C 1.332 2.911 -1.943 29 -13 26
C 0.705 1.803 -1.403 282 -183 281
C -0.602 1.454 -1.769 1732 -692 1406
C -1.307 0.302 -1.220 -142 70 -130
C -0.904 -0.481 -0.199 14 33 -28
C -1.680 -1.607 0.265 12 13 -5
C -1.352 -2.443 1.275 3 17 -19
C -0.152 -2.360 2.079 15 -2 13
C 0.103 -3.238 3.049 -15 -10 -7
O 1.277 -3.126 3.777 12 1 0
C 1.428 -4.007 4.783 -22 8 -1
F 2.594 -3.782 5.351 2 3 3
F 0.471 -3.888 5.705 1 -1 -1
F 1.397 -5.272 4.356 7 -6 -3
C -1.142 2.290 -2.679 -6218 -1641 -1805
C -0.623 3.379 -3.257 1732 1659 -405
H 2.297 4.836 -3.364 24 30 2
H 0.945 5.171 -4.271 -1 5 3
H 2.341 3.161 -1.640 -20 -5 -10
H 1.248 1.194 -0.694 70 16 28
H -2.260 0.071 -1.689 -3 17 -6
H 0.031 -0.262 0.302 11 0 0
H -2.610 -1.790 -0.259 -9 -1 5
H -2.034 -3.250 1.511 -10 -7 0
H 0.570 -1.576 1.899 4 -2 1
H -0.543 -4.062 3.315 2 6 2
H -2.252 2.020 -3.015 2300 549 698
H -1.149 3.992 -3.977 -112 -174 74

**CP(C)CSC[SiH3]**

Energy above the relaxed shape: 221 meV

20
positions, forces
C -0.078 0.414 3.020 -467 1638 -424
P -0.660 0.211 1.266 398 -618 611
C -1.335 -1.489 1.426 948 -793 721
C 0.972 -0.277 0.550 540 52 -322
S 0.853 -0.709 -1.229 223 -754 1014
C 0.465 0.862 -1.872 902 1635 -1627
Si 0.098 0.707 -3.748 -270 180 316
H -0.930 0.520 3.678 -371 26 50
H 0.507 -0.377 3.409 739 -971 97
H 0.480 1.364 3.115 -138 -460 -121
H -1.474 -1.954 0.469 -153 -9 -636
H -0.653 -2.176 1.992 -328 714 -360
H -2.270 -1.509 1.949 -607 199 217
H 1.439 -1.137 1.055 -360 138 -83
H 1.682 0.556 0.652 -189 -112 -106
H -0.393 1.315 -1.392 -181 82 148
H 1.339 1.583 -1.819 -846 -735 224
H -0.085 2.077 -4.342 115 -440 221
H 1.193 -0.010 -4.450 -122 143 140
H -1.166 -0.058 -3.900 165 86 -77

**O=C/C=C/N[N+](=O)[O-]**

Energy above the relaxed shape: 1687 meV

12
positions, forces
O -0.172 2.350 -2.679 -1588 -4140 1995
C -0.447 1.257 -2.044 2496 3528 -1373
C 0.100 1.093 -0.667 -3283 -4840 -2120
C -0.111 -0.151 -0.094 4231 6383 3349
N 0.491 -0.332 1.288 -4134 -3148 -7829
N 0.157 -1.549 1.736 -960 -1868 3258
O -0.478 -2.443 1.173 469 1628 -2189
O 0.424 -1.706 2.898 1411 239 2269
H -0.894 0.353 -2.526 -53 797 133
H 0.500 1.917 -0.252 1440 2432 1594
H -0.482 -0.949 -0.586 -1201 -2620 -932
H 0.942 0.291 1.852 1171 1609 1847